**Computed deprotonation enthalpies (gas phase, 298.15 K, ±0.02 eV)**

CN(C)CC(CCN)C(N)=O

ion formed	atom	deprotonation enthalpy (eV)
CN(C)CC(CCN)C([NH-])=O	N	15.554
CN(C)C[C-](CCN)C(N)=O	C	16.089

O=C(O)c1ccc2ccnnc2c1CCO

ion formed	atom	deprotonation enthalpy (eV)
O=C([O-])c1ccc2ccnnc2c1CCO	O	14.040

Nc1ccc(C2CCC(O)CC2)cc1

ion formed	atom	deprotonation enthalpy (eV)
[NH-]c1ccc(C2CCC(O)CC2)cc1	N	15.851
Nc1ccc(C2CCC([O-])CC2)cc1	O	16.140

CN(C)CC(=O)O

ion formed	atom	deprotonation enthalpy (eV)
CN(C)CC(=O)[O-]	O	14.901
CN(C)[CH-]C(=O)O	C	15.982